Calculated conformers of CC(=O)O/C=C/[C@H]1C[C@H]1OC(C)=O (isolated molecules, atoms numbered as in the SMILES, hydrogens last, from a machine-learned potential, ±0.4 kJ/mol):

conformer	shape	energy above the lowest (kJ/mol)
1	C1-C2-O4-C5 179°; C2-O4-C5-C6 176°; C5-C6-C7-C8 148°; C8-C9-O10-C11 160°; C9-O10-C11-C12 -178°	0.0
2	C1-C2-O4-C5 -175°; C2-O4-C5-C6 -149°; C5-C6-C7-C8 -126°; C8-C9-O10-C11 165°; C9-O10-C11-C12 -178°	1.7
3	C1-C2-O4-C5 178°; C2-O4-C5-C6 176°; C5-C6-C7-C8 143°; C8-C9-O10-C11 -92°; C9-O10-C11-C12 179°	2.3
4	C1-C2-O4-C5 179°; C2-O4-C5-C6 175°; C5-C6-C7-C8 29°; C8-C9-O10-C11 -88°; C9-O10-C11-C12 178°	5.6
5	C1-C2-O4-C5 -179°; C2-O4-C5-C6 -170°; C5-C6-C7-C8 -106°; C8-C9-O10-C11 -90°; C9-O10-C11-C12 179°	7.8